Computed proton affinities (gas phase, 298.15 K, ±0.02 eV)

CSN1CCC(C(N)=O)CC1

ion formed: atom; proton affinity (eV)
C[SH+]N1CCC(C(N)=O)CC1: S; 8.902

Sc1nc2ccc(-c3ccccc3)cc2[nH]1

[SH2+]c1nc2ccc(-c3ccccc3)cc2[nH]1: S; 7.855

COC1=CC(=O)C=CC1=O

COC1=CC(=[OH+])C=CC1=O: O; 8.797
COC1=CC(=O)C=CC1=[OH+]: O; 8.598
C[OH+]C1=CC(=O)C=CC1=O: O; 7.901